Reaction energies (computed, isolated molecules, 298.15 K, ±3 kJ/mol)

{"reaction": "FC(F)(F)OC1CO1 (trifluoromethoxyoxirane) + ClCl (chlorine) -> FC(F)(F)OC1OC1Cl + Cl (hydrogen chloride)", "heat_of_reaction_kj_per_mol": -120, "gibbs_energy_of_reaction_kj_per_mol": -118}
{"reaction": "FC(F)(F)OC1CO1 (trifluoromethoxyoxirane) + ClCl (chlorine) -> FC(F)(F)OC1(Cl)CO1 + Cl (hydrogen chloride)", "heat_of_reaction_kj_per_mol": -107, "gibbs_energy_of_reaction_kj_per_mol": -102}